# Interaction energies, computed (gas phase, molecules kept rigid in the shapes that they have in contact, zero with the same shapes far apart, ±0.4 kJ/mol)

## [C-]#N and CC=O, N···C

distance (Å)	energy (kJ/mol)
2.83	-39.2
3.03	-49.5
3.23	-52.0
3.43	-50.6
3.63	-47.5
3.93	-41.7
4.23	-36.2
4.73	-28.6
5.23	-23.0
6.23	-15.6
7.23	-11.4
9.23	-7.0

## C[C@@](O)(S)C#N and COC=O, H···O

distance (Å)	energy (kJ/mol)
1.42	-13.6
1.62	-37.4
1.82	-42.5
2.02	-39.9
2.22	-34.6
2.52	-26.2
2.82	-19.4
3.32	-11.8
3.82	-7.4
4.82	-3.3
5.82	-1.6
7.82	-0.5

## C=C(N)C1CC1 and CCl, N···Cl

distance (Å)	energy (kJ/mol)
3.08	-9.8
3.28	-16.9
3.48	-18.5
3.68	-17.6
3.88	-15.6
4.18	-12.3
4.48	-9.4
4.98	-5.8
5.48	-3.7
6.48	-1.6
7.48	-0.9
9.48	-0.3

## CN1C=CCC1 and c1ccccc1, C···C

distance (Å)	energy (kJ/mol)
3.28	-6.5
3.48	-12.9
3.68	-14.3
3.88	-13.4
4.08	-11.7
4.38	-8.9
4.68	-6.6
5.18	-3.9
5.68	-2.4
6.68	-1.0
7.68	-0.5
9.68	-0.1